# Electron affinities of radicals, calculated (isolated molecules, 298.15 K, ±1.9 kJ/mol)

| radical | anion | electron affinity (kJ/mol) |
| --- | --- | --- |
| [CH2]C(=O)OC1CCCC1 | [CH2-]C(=O)OC1CCCC1 | 169.4 |
| O=C(O)[CH]C(=O)OCl | O=C(O)[CH-]C(=O)OCl | 341.6 |
| [O]C(=O)CC(=O)OCl | O=C([O-])CC(=O)OCl | 395.5 |